# Deprotonation enthalpy by substituent (calculated, isolated molecules, 298.15 K, ±0.03 eV)

substituent,molecule,product,deprotonation enthalpy (eV)
acetyl,CC(=O)NC(=O)N[N+](=O)[O-],CC(=O)[N-]C(=O)N[N+](=O)[O-],14.273
propynyl,CC#CNC(=O)N[N+](=O)[O-],CC#C[N-]C(=O)N[N+](=O)[O-],14.347
4-aminophenyl,Nc1ccc(NC(=O)N[N+](=O)[O-])cc1,Nc1ccc([N-]C(=O)N[N+](=O)[O-])cc1,14.649
dimethylphosphino,CP(C)NC(=O)N[N+](=O)[O-],CP(C)[N-]C(=O)N[N+](=O)[O-],14.702
ethyl,CCNC(=O)N[N+](=O)[O-],CC[N-]C(=O)N[N+](=O)[O-],15.019